## Calculated bond dissociation enthalpy by substituent (isolated molecules, 298.15 K, ±0.02 eV)

substituent: molecule, product, bond dissociation enthalpy (eV)
isopropyl: CC(C)c1cscc1O, CC(C)c1cs[c]c1O + [H], 5.133
methyl: Cc1cscc1O, Cc1cs[c]c1O + [H], 5.143
vinyl: C=Cc1cscc1O, C=Cc1cs[c]c1O + [H], 5.144
amino: Nc1cscc1O, Nc1cs[c]c1O + [H], 5.151
H: Oc1ccsc1, Oc1[c]scc1 + [H], 5.155
methylthio: CSc1cscc1O, CSc1cs[c]c1O + [H], 5.172
dimethylamino: CN(C)c1cscc1O, CN(C)c1cs[c]c1O + [H], 5.174
trifluoromethyl: Oc1cscc1C(F)(F)F, Oc1[c]scc1C(F)(F)F + [H], 5.174
cyano: N#Cc1cscc1O, N#Cc1cs[c]c1O + [H], 5.184
methoxy: COc1cscc1O, COc1cs[c]c1O + [H], 5.185
hydroxymethyl: OCc1cscc1O, OCc1cs[c]c1O + [H], 5.185
acetamido: CC(=O)Nc1cscc1O, CC(=O)Nc1cs[c]c1O + [H], 5.186
phenyl: Oc1cscc1-c1ccccc1, Oc1[c]scc1-c1ccccc1 + [H], 5.186
bromo: Oc1cscc1Br, Oc1[c]scc1Br + [H], 5.192
chloro: Oc1cscc1Cl, Oc1[c]scc1Cl + [H], 5.196
fluoro: Oc1cscc1F, Oc1[c]scc1F + [H], 5.196
acetoxy: CC(=O)Oc1cscc1O, CC(=O)Oc1cs[c]c1O + [H], 5.197
acetyl: CC(=O)c1cscc1O, CC(=O)c1cs[c]c1O + [H], 5.207
methylsulfonyl: CS(=O)(=O)c1cscc1O, CS(=O)(=O)c1cs[c]c1O + [H], 5.207
formyl: O=Cc1cscc1O, O=Cc1cs[c]c1O + [H], 5.208

carbamoyl: NCCOC(=O)NCC(N)=O, NCCO[C]=O + [NH]CC(N)=O, 4.331
fluoro: NCCOC(=O)NCF, NCCO[C]=O + [NH]CF, 4.360
ethynyl: C#CCNC(=O)OCCN, C#CC[NH] + NCCO[C]=O, 4.369
cyano: N#CCNC(=O)OCCN, N#CC[NH] + NCCO[C]=O, 4.380
H: CNC(=O)OCCN, C[NH] + NCCO[C]=O, 4.380
methyl: CCNC(=O)OCCN, CC[NH] + NCCO[C]=O, 4.386
ethyl: CCCNC(=O)OCCN, CCC[NH] + NCCO[C]=O, 4.391
tert-butyl: CC(C)(C)CNC(=O)OCCN, CC(C)(C)C[NH] + NCCO[C]=O, 4.393
mercapto: NCCOC(=O)NCS, NCCO[C]=O + [NH]CS, 4.395
isopropyl: CC(C)CNC(=O)OCCN, CC(C)C[NH] + NCCO[C]=O, 4.399
nitro: NCCOC(=O)NC[N+](=O)[O-], NCCO[C]=O + [NH]C[N+](=O)[O-], 4.399
bromo: NCCOC(=O)NCBr, NCCO[C]=O + [NH]CBr, 4.408
formyl: NCCOC(=O)NCC=O, NCCO[C]=O + [NH]CC=O, 4.414
trifluoromethyl: NCCOC(=O)NCC(F)(F)F, NCCO[C]=O + [NH]CC(F)(F)F, 4.424
phenyl: NCCOC(=O)NCc1ccccc1, NCCO[C]=O + [NH]Cc1ccccc1, 4.429
hydroxy: NCCOC(=O)NCO, NCCO[C]=O + [NH]CO, 4.447
benzyl: NCCOC(=O)NCCc1ccccc1, NCCO[C]=O + [NH]CCc1ccccc1, 4.449
hydroxymethyl: NCCOC(=O)NCCO, NCCO[C]=O + [NH]CCO, 4.456
acetoxy: CC(=O)OCNC(=O)OCCN, CC(=O)OC[NH] + NCCO[C]=O, 4.502
acetamido: CC(=O)NCNC(=O)OCCN, CC(=O)NC[NH] + NCCO[C]=O, 4.507